Conformers (computed, gas phase, atoms numbered as in the SMILES, hydrogens last, ±0.4 kJ/mol)

CC(C)(C)CSC(=O)CCCl:

| conformer | shape | relative energy (kJ/mol) |
| --- | --- | --- |
| 1 | C1-C2-C5-S6 -180°; C2-C5-S6-C7 100°; C5-S6-C7-O8 0°; S6-C7-C9-C10 138°; C7-C9-C10-Cl11 -68° | 0.0 |
| 2 | C1-C2-C5-S6 180°; C2-C5-S6-C7 -99°; C5-S6-C7-O8 -2°; S6-C7-C9-C10 144°; C7-C9-C10-Cl11 -70° | 1.8 |
| 3 | C1-C2-C5-S6 -61°; C2-C5-S6-C7 100°; C5-S6-C7-O8 1°; S6-C7-C9-C10 -179°; C7-C9-C10-Cl11 -180° | 2.6 |
| 4 | C1-C2-C5-S6 -61°; C2-C5-S6-C7 -100°; C5-S6-C7-O8 0°; S6-C7-C9-C10 -121°; C7-C9-C10-Cl11 -178° | 3.0 |
| 5 | C1-C2-C5-S6 -62°; C2-C5-S6-C7 99°; C5-S6-C7-O8 2°; S6-C7-C9-C10 54°; C7-C9-C10-Cl11 61° | 4.9 |

CC(C)CC(=O)SCS:

| conformer | shape | relative energy (kJ/mol) |
| --- | --- | --- |
| 1 | C1-C2-C4-C5 -173°; C2-C4-C5-O6 58°; C4-C5-S7-C8 178°; C5-S7-C8-S9 -76°; S7-C8-S9-H21 73° | 0.0 |
| 2 | C1-C2-C4-C5 174°; C2-C4-C5-O6 -51°; C4-C5-S7-C8 179°; C5-S7-C8-S9 -77°; S7-C8-S9-H21 73° | 0.8 |
| 3 | C1-C2-C4-C5 -179°; C2-C4-C5-O6 103°; C4-C5-S7-C8 175°; C5-S7-C8-S9 -75°; S7-C8-S9-H21 74° | 1.8 |
| 4 | C1-C2-C4-C5 -61°; C2-C4-C5-O6 95°; C4-C5-S7-C8 177°; C5-S7-C8-S9 77°; S7-C8-S9-H21 -72° | 3.0 |